Reaction enthalpies from bond strengths (calculated, isolated molecules, 298.15 K, bond dissociation enthalpies in kcal/mol, ±0.6 kcal/mol)

Cc1cc(N(C)C)ccc1B(O)O + chlorine, ClCl -> hydrogen chloride, Cl + Cc1c(B(O)O)ccc(N(C)C)c1Cl
Broken: H-C in Cc1cc(N(C)C)ccc1B(O)O 110.8, Cl-Cl in chlorine, ClCl 57.8
Formed: H-Cl in hydrogen chloride, Cl 103.0, C-Cl in Cc1c(B(O)O)ccc(N(C)C)c1Cl 91.7
ΔH = 168.6 - 194.7 = -26.1 kcal/mol